Computed positions (bohr), displacements from the relaxed shape (bohr), forces (hartree/bohr, ±0.00018) and work on the way back, half of force times distance (hartree), distorted molecules. Atoms in the order of the SMILES, hydrogens last

## C=CC[C@H]1CC[C@@H](C=C)C1

C1: at (-2.920, -6.243, 3.475); moved by (0.011, 0.035, -0.020); force (-0.0125, -0.0202, 0.0245); work (0.0007)
C2: at (-3.348, -4.841, 1.441); moved by (-0.020, 0.007, -0.021); force (-0.0058, -0.0042, 0.0114); work (0.0001)
C3: at (-1.369, -3.865, -0.207); moved by (-0.073, -0.023, 0.019); force (0.0341, 0.0136, -0.0327); work (0.0017)
C4: at (-1.182, -0.913, -0.343); moved by (0.042, 0.048, -0.065); force (-0.0181, -0.0326, 0.0352); work (0.0023)
C5: at (-0.483, 0.256, 2.323); moved by (0.082, 0.007, 0.034); force (-0.0476, 0.0038, -0.0183); work (0.0022)
C6: at (1.030, 2.566, 1.625); moved by (-0.006, -0.048, -0.055); force (0.0266, 0.0556, 0.0437); work (0.0026)
C7: at (0.973, 2.910, -1.243); moved by (-0.029, 0.034, -0.024); force (0.0377, -0.0302, 0.0050); work (0.0011)
C8: at (3.295, 4.189, -2.294); moved by (0.039, -0.019, -0.035); force (-0.0318, 0.0139, 0.0040); work (0.0008)
C9: at (3.181, 6.343, -3.608); moved by (0.000, 0.042, 0.050); force (0.0123, -0.0010, -0.0080); work (0.0002)
C10: at (0.775, 0.076, -2.085); moved by (0.027, -0.052, -0.005); force (-0.0207, 0.0337, -0.0244); work (0.0011)
H11: at (-4.501, -6.983, 4.666); moved by (-0.024, -0.053, 0.008); force (0.0146, 0.0100, -0.0133); work (0.0005)
H12: at (-1.050, -6.870, 4.093); moved by (-0.009, -0.037, 0.047); force (-0.0042, 0.0059, -0.0061); work (0.0002)
H13: at (-5.278, -4.371, 1.002); moved by (-0.027, -0.047, 0.026); force (-0.0049, 0.0024, -0.0029); work (0.0000)
H14: at (0.531, -4.576, 0.357); moved by (-0.009, -0.022, -0.045); force (-0.0122, 0.0024, 0.0004); work (0.0000)
H15: at (-1.623, -4.566, -2.192); moved by (-0.028, -0.029, -0.041); force (-0.0015, 0.0048, 0.0141); work (0.0003)
H16: at (-3.071, -0.275, -0.883); moved by (0.008, -0.001, -0.001); force (0.0018, 0.0058, -0.0018); work (0.0000)
H17: at (-2.291, 0.724, 3.377); moved by (-0.033, 0.015, 0.013); force (0.0230, -0.0058, -0.0106); work (0.0005)
H18: at (0.530, -1.096, 3.416); moved by (0.019, -0.010, -0.018); force (0.0097, -0.0094, 0.0092); work (-0.0001)
H19: at (0.346, 4.434, 2.631); moved by (-0.001, 0.116, 0.027); force (0.0096, -0.0365, -0.0189); work (0.0024)
H20: at (3.050, 2.406, 2.366); moved by (0.066, 0.067, 0.065); force (-0.0224, -0.0008, -0.0139); work (0.0012)
H21: at (-0.683, 3.944, -1.668); moved by (0.019, 0.048, 0.123); force (-0.0188, 0.0087, -0.0134); work (0.0008)
H22: at (5.060, 3.372, -1.792); moved by (-0.016, 0.007, 0.021); force (0.0140, -0.0072, 0.0009); work (0.0001)
H23: at (4.922, 7.187, -4.355); moved by (0.036, 0.011, 0.007); force (-0.0102, -0.0013, 0.0043); work (0.0002)
H24: at (1.389, 7.230, -4.096); moved by (-0.011, 0.043, 0.036); force (0.0046, -0.0022, 0.0022); work (0.0000)
H25: at (0.185, -0.047, -4.090); moved by (-0.045, 0.006, -0.024); force (0.0072, -0.0029, 0.0089); work (0.0003)
H26: at (2.540, -0.854, -1.793); moved by (-0.016, -0.010, 0.011); force (0.0156, -0.0064, 0.0003); work (0.0001)

Sum of the work: 0.0195 hartree. Energy above the relaxed shape: 0.0199 hartree

## CN(/C=C\c1ccco1)CCN

C1: at (1.197, 2.672, 1.044); moved by (-0.011, -0.008, 0.007); force (-0.0095, 0.0012, -0.0140); work (0.0000)
N2: at (1.757, 1.519, -1.372); moved by (-0.013, -0.043, 0.016); force (-0.0150, 0.0270, -0.0208); work (0.0006)
C3: at (2.359, -0.937, -1.712); moved by (0.010, 0.002, -0.036); force (0.0053, -0.0299, 0.0211); work (0.0004)
C4: at (2.197, -2.902, 0.020); moved by (0.068, -0.016, 0.052); force (-0.0130, 0.0354, -0.0147); work (0.0011)
C5: at (0.739, -3.006, 2.363); moved by (-0.002, -0.034, 0.034); force (0.0270, -0.0012, -0.0092); work (0.0002)
C6: at (1.225, -4.162, 4.619); moved by (0.053, 0.000, 0.047); force (-0.0163, 0.0031, -0.0063); work (0.0006)
C7: at (-0.990, -3.676, 6.130); moved by (-0.005, 0.028, -0.004); force (0.0141, -0.0099, 0.0112); work (0.0002)
C8: at (-2.554, -2.242, 4.706); moved by (0.028, 0.031, -0.028); force (-0.0157, -0.0002, 0.0179); work (0.0005)
O9: at (-1.516, -1.825, 2.419); moved by (0.067, -0.007, 0.012); force (-0.0125, 0.0082, -0.0104); work (0.0005)
C10: at (1.040, 3.055, -3.656); moved by (-0.103, 0.013, -0.054); force (0.0635, 0.0019, 0.0227); work (0.0039)
C11: at (-1.699, 3.241, -4.091); moved by (-0.013, 0.088, 0.013); force (-0.0070, -0.0445, -0.0248); work (0.0021)
N12: at (-2.663, 0.626, -4.590); moved by (-0.025, 0.010, 0.003); force (0.0296, 0.0117, 0.0157); work (0.0003)
H13: at (1.891, 4.600, 1.014); moved by (0.057, -0.044, 0.011); force (-0.0017, 0.0046, -0.0015); work (0.0002)
H14: at (-0.815, 2.628, 1.501); moved by (-0.020, -0.001, -0.024); force (0.0003, 0.0030, 0.0003); work (0.0000)
H15: at (2.168, 1.708, 2.502); moved by (-0.079, 0.029, 0.000); force (0.0104, -0.0124, 0.0141); work (0.0006)
H16: at (3.236, -1.294, -3.557); moved by (0.071, 0.058, -0.049); force (-0.0054, -0.0022, 0.0081); work (0.0005)
H17: at (3.052, -4.603, -0.534); moved by (0.037, 0.034, 0.063); force (0.0112, -0.0193, -0.0056); work (0.0003)
H18: at (2.872, -5.286, 5.011); moved by (0.027, -0.074, -0.037); force (-0.0008, 0.0015, 0.0037); work (0.0001)
H19: at (-1.255, -4.346, 8.049); moved by (0.047, 0.000, 0.013); force (-0.0039, 0.0041, -0.0055); work (0.0001)
H20: at (-4.434, -1.473, 5.102); moved by (-0.024, -0.004, 0.012); force (0.0132, -0.0029, -0.0064); work (0.0002)
H21: at (1.901, 4.955, -3.281); moved by (0.025, -0.001, 0.067); force (-0.0106, -0.0113, -0.0052); work (0.0003)
H22: at (2.176, 2.225, -5.225); moved by (0.100, 0.034, 0.004); force (-0.0169, 0.0049, 0.0061); work (0.0007)
H23: at (-2.539, 4.123, -2.524); moved by (0.078, 0.019, -0.011); force (-0.0160, 0.0141, 0.0218); work (0.0006)
H24: at (-2.042, 4.314, -5.776); moved by (-0.034, 0.003, 0.004); force (-0.0025, 0.0094, -0.0073); work (0.0000)
H25: at (-2.403, -0.440, -2.997); moved by (0.062, 0.027, 0.027); force (-0.0033, 0.0035, -0.0073); work (0.0002)
H26: at (-4.483, 0.665, -4.972); moved by (0.013, -0.002, 0.054); force (-0.0244, 0.0002, -0.0034); work (0.0003)

Sum of the work: 0.0143 hartree. Energy above the relaxed shape: 0.0141 hartree

## C=C=C[C@H]1CO1

C1: at (-0.845, -0.496, -5.067); moved by (0.000, 0.000, 0.000); force (-0.0001, -0.0001, 0.0002); work (0.0000)
C2: at (-0.777, 0.244, -2.713); moved by (0.000, 0.000, 0.000); force (0.0001, 0.0004, 0.0004); work (0.0000)
C3: at (-0.683, 0.965, -0.347); moved by (0.000, 0.000, 0.000); force (0.0000, -0.0002, -0.0003); work (0.0000)
C4: at (0.224, -0.704, 1.700); moved by (0.000, 0.000, 0.000); force (-0.0015, 0.0013, 0.0003); work (0.0000)
C5: at (1.344, 0.346, 4.000); moved by (0.000, 0.000, 0.000); force (-0.0803, 0.0700, -0.0648); work (0.0000)
O6: at (-1.183, -0.602, 4.013); moved by (0.000, 0.000, 0.000); force (-0.0016, -0.0011, -0.0010); work (0.0000)
H7: at (0.760, -0.225, -6.301); moved by (0.000, 0.000, 0.000); force (0.0001, 0.0000, -0.0001); work (0.0000)
H8: at (-2.512, -1.391, -5.836); moved by (0.000, 0.000, 0.000); force (-0.0001, 0.0000, -0.0001); work (0.0000)
H9: at (-1.296, 2.846, 0.182); moved by (0.000, 0.000, 0.000); force (0.0001, -0.0002, 0.0000); work (0.0000)
H10: at (0.766, -2.593, 1.128); moved by (0.000, 0.000, 0.000); force (0.0001, -0.0003, 0.0000); work (0.0000)
H11: at (2.533, -0.633, 4.930); moved by (-0.162, 0.134, -0.127); force (0.0842, -0.0705, 0.0666); work (0.0158)
H12: at (1.502, 2.378, 4.184); moved by (0.000, 0.000, 0.000); force (-0.0011, 0.0008, -0.0013); work (0.0000)

Sum of the work: 0.0158 hartree. Energy above the relaxed shape: 0.0139 hartree